**Computed reaction thermochemistry (isolated molecules, 298.15 K, ±2 kJ/mol)**

reaction,type,reaction enthalpy (kJ/mol),ΔG (kJ/mol)
CCc1cc(F)n[nH]1 + chlorine (ClCl) = Fc1cc(CCCl)[nH]n1 + hydrogen chloride (Cl),chlorination of a saturated carbon,-120,-116
NCCC(O)O = NCC=CO + water (O),loss of water,62,15
FC(Cl)C1CC1 + chlorine (ClCl) = FC(Cl)C1CC1Cl + hydrogen chloride (Cl),chlorination of a saturated carbon,-113,-111
C=CCOC=CC=O + water (O) = O=CC=COCCCO,addition of water to the C=C bond,-42,6